Effects of one substituent, calculated (isolated molecules, 298.15 K, from a machine-learned potential, ±0.03 eV):

**Addition of hydrogen cyanide to the carbonyl group with C#N**

substituent	molecule	product	reaction enthalpy (eV)
carbamoyl	NC(=O)CC(=O)Cc1ccc(N)cc1	N#CC(O)(CC(N)=O)Cc1ccc(N)cc1	-0.591
H	CC(=O)Cc1ccc(N)cc1	CC(O)(C#N)Cc1ccc(N)cc1	-0.566
methylsulfonyl	CS(=O)(=O)CC(=O)Cc1ccc(N)cc1	CS(=O)(=O)CC(O)(C#N)Cc1ccc(N)cc1	-0.557
2-thienyl	Nc1ccc(CC(=O)Cc2cccs2)cc1	N#CC(O)(Cc1ccc(N)cc1)Cc1cccs1	-0.550
phenyl	Nc1ccc(CC(=O)Cc2ccccc2)cc1	N#CC(O)(Cc1ccccc1)Cc1ccc(N)cc1	-0.532
4-fluorophenyl	Nc1ccc(CC(=O)Cc2ccc(F)cc2)cc1	N#CC(O)(Cc1ccc(N)cc1)Cc1ccc(F)cc1	-0.530
4-pyridyl	Nc1ccc(CC(=O)Cc2ccncc2)cc1	N#CC(O)(Cc1ccncc1)Cc1ccc(N)cc1	-0.503

**Bond dissociation enthalpy**

substituent	molecule	product	bond dissociation enthalpy (eV)
acetoxy	CC(=O)Oc1cccc2cc(C(N)=O)[nH]c12	CC(=O)Oc1cccc2[c]c(C(N)=O)[nH]c12 + [H]	5.151
cyclopropyl	NC(=O)c1cc2cccc(C3CC3)c2[nH]1	NC(=O)c1[c]c2cccc(C3CC3)c2[nH]1 + [H]	5.157
hydroxymethyl	NC(=O)c1cc2cccc(CO)c2[nH]1	NC(=O)c1[c]c2cccc(CO)c2[nH]1 + [H]	5.159
dimethylamino	CN(C)c1cccc2cc(C(N)=O)[nH]c12	CN(C)c1cccc2[c]c(C(N)=O)[nH]c12 + [H]	5.160
mercapto	NC(=O)c1cc2cccc(S)c2[nH]1	NC(=O)c1[c]c2cccc(S)c2[nH]1 + [H]	5.160
H	NC(=O)c1cc2ccccc2[nH]1	NC(=O)c1[c]c2ccccc2[nH]1 + [H]	5.162
acetamido	CC(=O)Nc1cccc2cc(C(N)=O)[nH]c12	CC(=O)Nc1cccc2[c]c(C(N)=O)[nH]c12 + [H]	5.163
methoxy	COc1cccc2cc(C(N)=O)[nH]c12	COc1cccc2[c]c(C(N)=O)[nH]c12 + [H]	5.166
ethynyl	C#Cc1cccc2cc(C(N)=O)[nH]c12	C#Cc1cccc2[c]c(C(N)=O)[nH]c12 + [H]	5.167
methylsulfonyl	CS(=O)(=O)c1cccc2cc(C(N)=O)[nH]c12	CS(=O)(=O)c1cccc2[c]c(C(N)=O)[nH]c12 + [H]	5.174
trifluoromethyl	NC(=O)c1cc2cccc(C(F)(F)F)c2[nH]1	NC(=O)c1[c]c2cccc(C(F)(F)F)c2[nH]1 + [H]	5.180
cyano	N#Cc1cccc2cc(C(N)=O)[nH]c12	N#Cc1cccc2[c]c(C(N)=O)[nH]c12 + [H]	5.184